**Enthalpies of homolysis (computed, isolated molecules, 298.15 K, some bonds left out, machine-learned potential, ±0.5 kcal/mol)**

**CSc1nc(CO)co1**

bond: radicals formed | enthalpy of homolysis (kcal/mol)
- C-S: methyl radical, [CH3] + OCc1coc([S])n1 | 68.5
- C-O: [CH2]c1coc(SC)n1 + hydroxyl radical, [OH] | 82.1
- C-H: CSc1nc([CH]O)co1 + hydrogen atom, [H] | 82.8
- C-S: C[S] + OCc1co[c]n1 | 94.1
- C-H: [CH2]Sc1nc(CO)co1 + hydrogen atom, [H] | 96.1
- O-H: CSc1nc(C[O])co1 + hydrogen atom, [H] | 105.9
- C-C: CSc1n[c]co1 + [CH2]O | 107.3
- C-H: CSc1nc(CO)[c]o1 + hydrogen atom, [H] | 122.1

**COC(=N)Cc1ccco1**

- C-C: CO[C]=N + [CH2]c1ccco1 | 79.3
- C-O: methyl radical, [CH3] + N=C([O])Cc1ccco1 | 80.2
- C-H: COC(=N)[CH]c1ccco1 + hydrogen atom, [H] | 83.3
- C-H: [CH2]OC(=N)Cc1ccco1 + hydrogen atom, [H] | 99.3
- N-H: COC(=[N])Cc1ccco1 + hydrogen atom, [H] | 100.0
- C-O: methoxy radical, C[O] + N=[C]Cc1ccco1 | 100.1
- C-C: [CH2]C(=N)OC + [c]1ccco1 | 106.2
- C-H: COC(=N)Cc1cc[c]o1 + hydrogen atom, [H] | 120.0
- C-H: COC(=N)Cc1c[c]co1 + hydrogen atom, [H] | 120.0
- C-H: COC(=N)Cc1[c]cco1 + hydrogen atom, [H] | 120.1

**CC(=O)C=C(O)c1ccccc1**

- C-C: methyl radical, [CH3] + O=[C]C=C(O)c1ccccc1 | 89.2
- O-H: CC(=O)C=C([O])c1ccccc1 + hydrogen atom, [H] | 95.4
- C-H: [CH2]C(=O)C=C(O)c1ccccc1 + hydrogen atom, [H] | 95.8
- C-C: acetyl radical, C[C]=O + [CH]=C(O)c1ccccc1 | 109.9
- C-H: CC(=O)C=C(O)c1c[c]ccc1 + hydrogen atom, [H] | 112.8
- C-H: CC(=O)C=C(O)c1cc[c]cc1 + hydrogen atom, [H] | 112.9
- C-O: CC(=O)C=[C]c1ccccc1 + hydroxyl radical, [OH] | 113.4
- C-H: CC(=O)[C]=C(O)c1ccccc1 + hydrogen atom, [H] | 115.3

**C=CCC(=N)[Si](C)(C)C**

- C-C: allyl radical, [CH2]C=C + C[Si](C)(C)[C]=N | 65.7
- C-H: C=C[CH]C(=N)[Si](C)(C)C + hydrogen atom, [H] | 82.2
- N-H: C=CCC(=[N])[Si](C)(C)C + hydrogen atom, [H] | 83.3
- C-Si: C=CC[C]=N + C[Si](C)C | 84.7
- C-C: vinyl radical, [CH]=C + [CH2]C(=N)[Si](C)(C)C | 90.3
- C-Si: C=CCC(=N)[Si](C)C + methyl radical, [CH3] | 91.0
- C-H: [CH2][Si](C)(C)C(=N)CC=C + hydrogen atom, [H] | 101.0
- C-H: C=[C]CC(=N)[Si](C)(C)C + hydrogen atom, [H] | 107.9
- C-H: [CH]=CCC(=N)[Si](C)(C)C + hydrogen atom, [H] | 111.4